Computed bond dissociation enthalpies (gas phase, 298.15 K, some bonds left out, machine-learned potential, ±0.4 kcal/mol)

C#CCOC=O:

bond	radicals formed	bond dissociation enthalpy (kcal/mol)
C-H	[C]#CCOC=O + hydrogen atom, [H]	133.9
C-C	[C]#C + [CH2]OC=O	121.0
C-O	C#CC[O] + formyl radical, [CH]=O	99.7
C-H	C#CCO[C]=O + hydrogen atom, [H]	99.5
C-H	C#C[CH]OC=O + hydrogen atom, [H]	87.8
C-O	C#C[CH2] + [O]C=O	76.8

NC1CN(Br)CCO1:

bond	radicals formed	bond dissociation enthalpy (kcal/mol)
N-H	[NH]C1CN(Br)CCO1 + hydrogen atom, [H]	103.2
C-H	NC1CN(Br)C[CH]O1 + hydrogen atom, [H]	97.1
C-H	N[C]1CN(Br)CCO1 + hydrogen atom, [H]	95.4
C-N	amino radical, [NH2] + BrN1C[CH]OCC1	91.0
Br-N	NC1C[N]CCO1 + bromine atom, [Br]	48.0

C=CCC=CP:

bond	radicals formed	bond dissociation enthalpy (kcal/mol)
C-H	[CH]=CCC=CP + hydrogen atom, [H]	111.3
C-H	C=[C]CC=CP + hydrogen atom, [H]	108.1
C-H	C=CC[C]=CP + hydrogen atom, [H]	107.2
C-H	C=CCC=[C]P + hydrogen atom, [H]	103.7
C-C	allyl radical, [CH2]C=C + [CH]=CP	85.1
C-C	vinyl radical, [CH]=C + [CH2]C=CP	85.0
C-P	[CH]=CCC=C + [PH2]	82.5
P-H	C=CCC=C[PH] + hydrogen atom, [H]	76.4
C-H	C=C[CH]C=CP + hydrogen atom, [H]	75.1